Reaction thermochemistry (calculated, isolated molecules, 298.15 K, ±0.04 eV):

| reaction | ΔH (eV) | ΔG (eV) |
| --- | --- | --- |
| CC(C)(C)c1cccc2ccc(Cl)c([N+](=O)[O-])c12 + O ⇌ CC(C)(C)c1cccc2ccc(Cl)cc12 + O[N+](=O)[O-] | 0.493 | 0.403 |
| CC(C)C + Cc1cccc2ccc(Cl)cc12 ⇌ CC(C)(C)c1cccc2ccc(Cl)cc12 + C | 0.096 | 0.200 |
| CC(C)(C)c1cc([N+](=O)[O-])cc2ccc(Cl)cc12 + O ⇌ CC(C)(C)c1cccc2ccc(Cl)cc12 + O[N+](=O)[O-] | 1.348 | 1.283 |
| CC(C)(C)c1cc(Cl)cc2ccc(Cl)cc12 + Cl ⇌ CC(C)(C)c1cccc2ccc(Cl)cc12 + ClCl | 1.289 | 1.266 |
| CC(C)(CCl)c1cccc2ccc(Cl)cc12 + Cl ⇌ CC(C)(C)c1cccc2ccc(Cl)cc12 + ClCl | 1.217 | 1.183 |
| CC(C)(C)c1c(Cl)ccc2ccc(Cl)cc12 + Cl ⇌ CC(C)(C)c1cccc2ccc(Cl)cc12 + ClCl | 0.814 | 0.781 |
| CC(C)(C)c1ccc(Cl)c2ccc(F)cc12 + Cl ⇌ CC(C)(C)c1cccc2ccc(F)cc12 + ClCl | 1.259 | 1.237 |
| CC(C)C + Cc1cccc2ccc(F)cc12 ⇌ CC(C)(C)c1cccc2ccc(F)cc12 + C | 0.099 | 0.204 |
| CC(C)(C)c1cccc2cc([N+](=O)[O-])c(F)cc12 + O ⇌ CC(C)(C)c1cccc2ccc(F)cc12 + O[N+](=O)[O-] | 1.020 | 0.958 |
| CC(C)(CCl)c1cccc2ccc(F)cc12 + Cl ⇌ CC(C)(C)c1cccc2ccc(F)cc12 + ClCl | 1.218 | 1.192 |
| CC(C)(C)c1cccc2ccc(F)c(Cl)c12 + Cl ⇌ CC(C)(C)c1cccc2ccc(F)cc12 + ClCl | 0.562 | 0.535 |
| CC(C)(C)c1cccc2c([N+](=O)[O-])cc(F)cc12 + O ⇌ CC(C)(C)c1cccc2ccc(F)cc12 + O[N+](=O)[O-] | 1.079 | 1.016 |